Calculated bond lengths and angles (isolated molecules, atoms numbered as in the SMILES, hydrogens last)

CC(C)Cn1nnc(C(=O)O)n1:

bond	length (Å)
C1-C2	1.523
C2-C3	1.522
C2-C4	1.525
C4-N5	1.456
N5:N6	1.322
N6:N7	1.309
N7:C8	1.347
C8-C9	1.488
C9=O10	1.194
C9-O11	1.341
C8:N12	1.327
N12:N5	1.319
C1-H13	1.090
C1-H14	1.088
C1-H15	1.091
C2-H16	1.093
C3-H17	1.089
C3-H18	1.089
C3-H19	1.091
C4-H20	1.088
C4-H21	1.088
O11-H22	0.968

angle	value (degrees)
C1-C2-C3	111.3
C1-C2-C4	108.5
C3-C2-C4	111.5
C2-C4-N5	112.1
C4-N5-N6	121.8
C4-N5-N12	123.6
N6-N5-N12	114.5
N5-N6-N7	105.7
N6-N7-C8	106.2
N7-C8-C9	121.9
N7-C8-N12	112.5
C9-C8-N12	125.5
C8-C9-O10	124.0
C8-C9-O11	112.9

CC(C)(C)c1coc(Br)n1:

bond	length (Å)
C1-C2	1.525
C2-C3	1.530
C2-C4	1.531
C2-C5	1.498
C5:C6	1.351
C6:O7	1.377
O7:C8	1.343
C8-Br9	1.850
C8:N10	1.284
N10:C5	1.401
C1-H11	1.091
C1-H12	1.091
C1-H13	1.090
C3-H14	1.091
C3-H15	1.089
C3-H16	1.090
C4-H17	1.089
C4-H18	1.090
C4-H19	1.090
C6-H20	1.073

angle	value (degrees)
C1-C2-C3	110.0
C1-C2-C4	109.9
C1-C2-C5	109.8
C3-C2-C4	109.4
C3-C2-C5	108.9
C4-C2-C5	108.8
C2-C5-C6	130.6
C2-C5-N10	121.1
C6-C5-N10	108.3
C5-C6-O7	108.5
C6-O7-C8	103.2
O7-C8-Br9	116.5
O7-C8-N10	116.1
Br9-C8-N10	127.3

O=C(O)[C@@]12CCCC[C@H]1CCCC2:

bond	length (Å)
O1=C2	1.205
C2-O3	1.355
C2-C4	1.520
C4-C5	1.554
C5-C6	1.534
C6-C7	1.522
C7-C8	1.532
C8-C9	1.537
C9-C10	1.528
C10-C11	1.525
C11-C12	1.525
C12-C13	1.523
C9-C4	1.539
C13-C4	1.540
O3-H14	0.965
C5-H15	1.091
C5-H16	1.089
C6-H17	1.090
C6-H18	1.093
C7-H19	1.093
C7-H20	1.090
C8-H21	1.093
C8-H22	1.089
C9-H23	1.097
C10-H24	1.093
C10-H25	1.091
C11-H26	1.091
C11-H27	1.095
C12-H28	1.095
C12-H29	1.091
C13-H30	1.090
C13-H31	1.094

angle	value (degrees)
O1-C2-O3	120.9
O1-C2-C4	127.1
O3-C2-C4	111.9
C2-C4-C5	109.6
C2-C4-C9	111.3
C2-C4-C13	107.7
C5-C4-C9	109.6
C5-C4-C13	109.4
C9-C4-C13	109.2
C4-C5-C6	113.5
C5-C6-C7	110.8
C6-C7-C8	110.1
C7-C8-C9	112.6
C8-C9-C10	111.6